Conformers (calculated, isolated molecules, atoms numbered as in the SMILES, hydrogens last, ±0.4 kJ/mol)

**CC(=O)N[C@H]1CCCO[C@H]1F**

{"conformer": "1", "shape": "C1-C2-N4-C5 -174°; C2-N4-C5-C6 85°; N4 on C5 equatorial; F11 on C10 axial", "delta_e_kj_per_mol": 0.0}
{"conformer": "2", "shape": "C1-C2-N4-C5 176°; C2-N4-C5-C6 81°; N4 on C5 axial; F11 on C10 equatorial", "delta_e_kj_per_mol": 13.1}
{"conformer": "3", "shape": "C1-C2-N4-C5 -10°; C2-N4-C5-C6 141°; N4 on C5 equatorial; F11 on C10 axial", "delta_e_kj_per_mol": 15.7}
{"conformer": "4", "shape": "C1-C2-N4-C5 -174°; C2-N4-C5-C6 92°", "delta_e_kj_per_mol": 20.8}

**CC(=O)N[C@H]1CCCS1**

{"conformer": "1", "shape": "C1-C2-N4-C5 175°; C2-N4-C5-C6 82°", "delta_e_kj_per_mol": 0.0}
{"conformer": "2", "shape": "C1-C2-N4-C5 -180°; C2-N4-C5-C6 86°", "delta_e_kj_per_mol": 5.5}
{"conformer": "3", "shape": "C1-C2-N4-C5 -14°; C2-N4-C5-C6 160°", "delta_e_kj_per_mol": 14.0}
{"conformer": "4", "shape": "C1-C2-N4-C5 2°; C2-N4-C5-C6 90°", "delta_e_kj_per_mol": 14.7}

**CC(=O)N[C@H]1CCCS[C@H]1CN[C@@H]1N[C@H]2CC[C@@H](S)[C@H]12**

{"conformer": "1", "shape": "C1-C2-N4-C5 176°; C2-N4-C5-C6 132°; S9-C10-C11-N12 177°; C10-C11-N12-C13 55°; C11-N12-C13-N14 168°; N4 on C5 axial; C11 on C10 equatorial; hydrogen bond N12-H···O3 2.10 Å", "delta_e_kj_per_mol": 0.0}
{"conformer": "2", "shape": "C1-C2-N4-C5 172°; C2-N4-C5-C6 138°; S9-C10-C11-N12 -75°; C10-C11-N12-C13 177°; C11-N12-C13-N14 169°; N4 on C5 axial; C11 on C10 equatorial", "delta_e_kj_per_mol": 2.1}
{"conformer": "3", "shape": "C1-C2-N4-C5 -178°; C2-N4-C5-C6 80°; S9-C10-C11-N12 -70°; C10-C11-N12-C13 177°; C11-N12-C13-N14 175°; N4 on C5 axial; C11 on C10 equatorial", "delta_e_kj_per_mol": 7.9}
{"conformer": "4", "shape": "C1-C2-N4-C5 -178°; C2-N4-C5-C6 92°; S9-C10-C11-N12 -47°; C10-C11-N12-C13 -64°; C11-N12-C13-N14 -67°; N4 on C5 axial; C11 on C10 equatorial", "delta_e_kj_per_mol": 14.8}
{"conformer": "5", "shape": "C1-C2-N4-C5 179°; C2-N4-C5-C6 77°; S9-C10-C11-N12 176°; C10-C11-N12-C13 159°; C11-N12-C13-N14 -83°; N4 on C5 equatorial; C11 on C10 axial; hydrogen bond N4-H···N12 2.12 Å", "delta_e_kj_per_mol": 20.3}

**CC(=O)N[C@H]1CCCS[C@@H]1CN[C@H]1N[C@H]2CC[C@H](S)[C@@H]12**

{"conformer": "1", "shape": "C1-C2-N4-C5 -174°; C2-N4-C5-C6 74°; S9-C10-C11-N12 166°; C10-C11-N12-C13 -57°; C11-N12-C13-N14 88°; N4 on C5 equatorial; C11 on C10 equatorial; hydrogen bond N4-H···N14 2.09 Å", "delta_e_kj_per_mol": 0.0}
{"conformer": "2", "shape": "C1-C2-N4-C5 -179°; C2-N4-C5-C6 79°; S9-C10-C11-N12 60°; C10-C11-N12-C13 154°; C11-N12-C13-N14 -170°; N4 on C5 equatorial; C11 on C10 equatorial", "delta_e_kj_per_mol": 21.4}
{"conformer": "3", "shape": "C1-C2-N4-C5 -177°; C2-N4-C5-C6 135°; S9-C10-C11-N12 -59°; C10-C11-N12-C13 -155°; C11-N12-C13-N14 -179°", "delta_e_kj_per_mol": 26.6}
{"conformer": "4", "shape": "C1-C2-N4-C5 -175°; C2-N4-C5-C6 84°; S9-C10-C11-N12 -59°; C10-C11-N12-C13 -179°; C11-N12-C13-N14 -176°", "delta_e_kj_per_mol": 28.8}
{"conformer": "5", "shape": "C1-C2-N4-C5 -178°; C2-N4-C5-C6 79°; S9-C10-C11-N12 177°; C10-C11-N12-C13 -169°; C11-N12-C13-N14 72°; N4 on C5 axial; C11 on C10 axial", "delta_e_kj_per_mol": 31.4}

**CC(=O)N[C@H]1CCCS[C@@H]1CN[C@H]1N[C@@H]2CC[C@H](S)[C@@H]12**

{"conformer": "1", "shape": "C1-C2-N4-C5 174°; C2-N4-C5-C6 135°; S9-C10-C11-N12 66°; C10-C11-N12-C13 179°; C11-N12-C13-N14 -173°; N4 on C5 axial; C11 on C10 axial", "delta_e_kj_per_mol": 0.0}
{"conformer": "2", "shape": "C1-C2-N4-C5 176°; C2-N4-C5-C6 82°; S9-C10-C11-N12 67°; C10-C11-N12-C13 73°; C11-N12-C13-N14 164°; N4 on C5 axial; C11 on C10 axial", "delta_e_kj_per_mol": 3.3}
{"conformer": "3", "shape": "C1-C2-N4-C5 -180°; C2-N4-C5-C6 82°; S9-C10-C11-N12 60°; C10-C11-N12-C13 74°; C11-N12-C13-N14 86°; N4 on C5 axial; C11 on C10 axial", "delta_e_kj_per_mol": 4.2}
{"conformer": "4", "shape": "C1-C2-N4-C5 171°; C2-N4-C5-C6 -71°; S9-C10-C11-N12 65°; C10-C11-N12-C13 166°; C11-N12-C13-N14 -171°; N4 on C5 equatorial; C11 on C10 equatorial", "delta_e_kj_per_mol": 7.2}

**CC(=O)N[C@H]1CCCSCC1**

{"conformer": "1", "shape": "C1-C2-N4-C5 177°; C2-N4-C5-C6 159°", "delta_e_kj_per_mol": 0.0}
{"conformer": "2", "shape": "C1-C2-N4-C5 -176°; C2-N4-C5-C6 73°", "delta_e_kj_per_mol": 0.5}
{"conformer": "3", "shape": "C1-C2-N4-C5 -176°; C2-N4-C5-C6 77°", "delta_e_kj_per_mol": 3.2}
{"conformer": "4", "shape": "C1-C2-N4-C5 178°; C2-N4-C5-C6 160°", "delta_e_kj_per_mol": 6.4}
{"conformer": "5", "shape": "C1-C2-N4-C5 176°; C2-N4-C5-C6 158°", "delta_e_kj_per_mol": 7.0}